**Computed vibrations (gas phase, harmonic)**

**CCOc1ccsn1, C5H7NOS**

Harmonic vibrations (cm^-1): 70, 108, 160, 250, 298, 343, 458, 473, 626, 687, 711, 768, 819, 835, 867, 893, 914, 1010, 1081, 1086, 1148, 1188, 1271, 1305, 1390, 1424, 1432, 1469, 1495, 1508, 1529, 1574, 3052, 3055, 3098, 3133, 3140, 3240, 3257
Zero-point energy: 3.172 eV
Entropy at 298.15 K (vibrations below 60 cm^-1 counted as 60): 366.5 J/(mol K)
Rotational constants (GHz): 5.548, 0.965, 0.831

**CCOc1cn([C@@H](C)N2c3nn[nH]c3[C@@H]3CCCC[C@H]32)nc1F, C15H21FN6O**

Harmonic vibrations (cm^-1): 13, 28, 40, 66, 71, 97, 116, 143, 151, 166, 196, 209, 223, 229, 234, 270, 285, 294, 314, 331, 365, 384, 398, 434, 454, 476, 484, 522, 536, 565, 585, 605, 620, 655, 685, 692, 701, 721, 763, 787, 796, 809, 823, 847, 850, 874, 913, 920, 924, 964, 974, 1003, 1031, 1045, 1051, 1064, 1070, 1081, 1086, 1105, 1122, 1146, 1154, 1168, 1178, 1184, 1193, 1214, 1215, 1248, 1258, 1259, 1272, 1304, 1305, 1329, 1331, 1356, 1362, 1371, 1376, 1381, 1383, 1392, 1400, 1408, 1413, 1421, 1426, 1429, 1448, 1458, 1486, 1492, 1493, 1493, 1498, 1507, 1508, 1511, 1524, 1550, 1575, 1619, 1653, 2971, 2984, 3023, 3030, 3032, 3032, 3042, 3046, 3070, 3079, 3084, 3085, 3089, 3114, 3122, 3126, 3137, 3148, 3180, 3264, 3672
Zero-point energy: 9.998 eV
Entropy at 298.15 K (vibrations below 60 cm^-1 counted as 60): 608.9 J/(mol K)
Rotational constants (GHz): 0.315, 0.242, 0.200